Conformers of COC(=O)[C@H]1CCN[C@H]1C(=O)Oc1nnsc1CCOCN, computed (isolated molecules, atoms numbered as in the SMILES, hydrogens last, from a machine-learned potential, ±0.4 kJ/mol):

conformer: shape | energy above the lowest (kJ/mol)
1: C1-O2-C3-O4 0°; O2-C3-C5-C6 78°; N8-C9-C10-O11 -21°; C9-C10-O12-C13 173°; C10-O12-C13-N14 -122° | 0.00
2: C1-O2-C3-O4 0°; O2-C3-C5-C6 -63°; N8-C9-C10-O11 9°; C9-C10-O12-C13 -179°; C10-O12-C13-N14 103° | 4.64
3: C1-O2-C3-O4 -4°; O2-C3-C5-C6 -74°; N8-C9-C10-O11 -20°; C9-C10-O12-C13 158°; C10-O12-C13-N14 -76° | 7.87
4: C1-O2-C3-O4 -4°; O2-C3-C5-C6 -164°; N8-C9-C10-O11 -82°; C9-C10-O12-C13 173°; C10-O12-C13-N14 -69°; hydrogen bond N22-H···O4 2.17 Å | 10.44
5: C1-O2-C3-O4 -3°; O2-C3-C5-C6 13°; N8-C9-C10-O11 17°; C9-C10-O12-C13 168°; C10-O12-C13-N14 -97°; hydrogen bond N22-H···O4 2.22 Å | 10.70